Computed electron affinities of radicals (isolated molecules, 298.15 K, machine-learned potential, ±2 kJ/mol)

{"radical": "COC(=O)[CH]C(=S)OC", "anion": "COC(=O)[CH-]C(=S)OC", "electron_affinity_kj_per_mol": 275.4}